Calculated electron affinities of radicals (gas phase, 298.15 K, machine-learned potential, ±2 kJ/mol):

radical: anion | electron affinity (kJ/mol)
CC(=O)[CH]c1ccc(-c2ccc(N)cc2)o1: CC(=O)[CH-]c1ccc(-c2ccc(N)cc2)o1 | 167.2
[CH2]C(=O)Nc1ccc(N(C)C)o1: [CH2-]C(=O)Nc1ccc(N(C)C)o1 | 175.7
[CH2]C(=O)Nc1ccc(C(C)(C)C)o1: [CH2-]C(=O)Nc1ccc(C(C)(C)C)o1 | 182.0
CC(=O)[N]c1ccc(N(C)C)o1: CC(=O)[N-]c1ccc(N(C)C)o1 | 192.0
CC(=O)Cc1ccc(-c2ccc([NH])cc2)o1: CC(=O)Cc1ccc(-c2ccc([NH-])cc2)o1 | 192.7
[CH2]C(=O)Nc1ccc(CO)o1: [CH2-]C(=O)Nc1ccc(CO)o1 | 197.3
[CH2]C(=O)Cc1ccc(-c2ccc(N)cc2)o1: [CH2-]C(=O)Cc1ccc(-c2ccc(N)cc2)o1 | 198.2
CC(=O)Nc1ccc(C[O])o1: CC(=O)Nc1ccc(C[O-])o1 | 216.2
[CH2]C(=O)Nc1ccc(C(F)(F)F)o1: [CH2-]C(=O)Nc1ccc(C(F)(F)F)o1 | 220.7
[CH2]C(=O)Cc1ccc(C(N)=O)o1: [CH2-]C(=O)Cc1ccc(C(N)=O)o1 | 222.7
CC(=O)[N]c1ccc(C(C)(C)C)o1: CC(=O)[N-]c1ccc(C(C)(C)C)o1 | 222.8
CC(=O)Nc1ccc(C(=O)O[O])o1: CC(=O)Nc1ccc(C(=O)O[O-])o1 | 231.0
CC(=O)[CH]c1ccc(C(N)=O)o1: CC(=O)[CH-]c1ccc(C(N)=O)o1 | 232.8
[CH2]C(=O)Nc1ccc(C(=O)OO)o1: [CH2-]C(=O)Nc1ccc(C(=O)OO)o1 | 244.0
CC(=O)[N]c1ccc(CO)o1: CC(=O)[N-]c1ccc(CO)o1 | 245.3
CC(=O)[N]c1ccc(C(F)(F)F)o1: CC(=O)[N-]c1ccc(C(F)(F)F)o1 | 283.4
CC(=O)[N]c1ccc(C(=O)OO)o1: CC(=O)[N-]c1ccc(C(=O)OO)o1 | 307.2
CC(=O)Cc1ccc(C([NH])=O)o1: CC(=O)Cc1ccc(C([NH-])=O)o1 | 311.4